# Bond lengths and angles of COc1ccc(C[C@@H](C=O)[S@](C)=O)cc1, calculated (isolated molecules, atoms numbered as in the SMILES, hydrogens last)

| bond | length (Å) |
| --- | --- |
| C1-O2 | 1.414 |
| O2-C3 | 1.359 |
| C3:C4 | 1.397 |
| C4:C5 | 1.383 |
| C5:C6 | 1.398 |
| C6-C7 | 1.507 |
| C7-C8 | 1.526 |
| C8-C9 | 1.508 |
| C9=O10 | 1.209 |
| C8-S11 | 1.838 |
| S11-C12 | 1.797 |
| S11=O13 | 1.481 |
| C6:C14 | 1.389 |
| C14:C15 | 1.395 |
| C15:C3 | 1.391 |

| angle | value (degrees) |
| --- | --- |
| C1-O2-C3 | 116.9 |
| O2-C3-C4 | 115.7 |
| O2-C3-C15 | 124.5 |
| C4-C3-C15 | 119.7 |
| C3-C4-C5 | 119.9 |
| C4-C5-C6 | 121.2 |
| C5-C6-C7 | 120.5 |
| C5-C6-C14 | 118.2 |
| C7-C6-C14 | 121.3 |
| C6-C7-C8 | 111.4 |
| C7-C8-C9 | 114.4 |
| C7-C8-S11 | 111.6 |
| C9-C8-S11 | 108.6 |
| C8-C9-O10 | 123.0 |